Conformers of N#CCCC(=O)NO, calculated (gas phase, atoms numbered as in the SMILES, hydrogens last, ±0.4 kJ/mol)

{"conformer": "1", "shape": "C2-C3-C4-C5 68°; C3-C4-C5-O6 59°; C4-C5-N7-O8 173°; C5-N7-O8-H14 2°; hydrogen bond O8-H···O6 1.97 Å", "energy_above_the_lowest_kj_per_mol": 0.00}
{"conformer": "2", "shape": "C2-C3-C4-C5 69°; C3-C4-C5-O6 94°; C4-C5-N7-O8 -25°; C5-N7-O8-H14 107°; hydrogen bond O8-H···N1 2.26 Å", "energy_above_the_lowest_kj_per_mol": 1.44}
{"conformer": "3", "shape": "C2-C3-C4-C5 -178°; C3-C4-C5-O6 37°; C4-C5-N7-O8 175°; C5-N7-O8-H14 4°; hydrogen bond O8-H···O6 1.97 Å", "energy_above_the_lowest_kj_per_mol": 1.82}
{"conformer": "4", "shape": "C2-C3-C4-C5 179°; C3-C4-C5-O6 4°; C4-C5-N7-O8 -26°; C5-N7-O8-H14 120°", "energy_above_the_lowest_kj_per_mol": 5.38}